**Computed electron affinities of radicals (isolated molecules, 298.15 K, ±0.02 eV)**

radical	anion	electron affinity (eV)
C=C[C](C#N)CC(C=C)C=O	C=C[C-](C#N)CC(C=C)C=O	1.930
C=C[C](C=O)CC(C#N)C=C	C=C[C-](C=O)CC(C#N)C=C	2.543
[C]#CC(O)n1nnc(C(N)=O)n1	[C-]#CC(O)n1nnc(C(N)=O)n1	4.057
C#CC(O)n1nnc(C([NH])=O)n1	C#CC(O)n1nnc(C([NH-])=O)n1	3.368
[CH2]C(=O)C=CN(C)CS(C)=O	[CH2-]C(=O)C=CN(C)CS(C)=O	2.090
CC(=O)C=CN(C)[CH]S(C)=O	CC(=O)C=CN(C)[CH-]S(C)=O	2.082
[CH2]S(=O)CN(C)C=CC(C)=O	[CH2-]S(=O)CN(C)C=CC(C)=O	2.262
[CH2]S(=O)(=O)CSSCB(O)O	[CH2-]S(=O)(=O)CSSCB(O)O	2.964
CS(=O)(=O)[CH]SSCB(O)O	CS(=O)(=O)[CH-]SSCB(O)O	3.072
CS(=O)(=O)CSSCB([O])O	CS(=O)(=O)CSSCB([O-])O	4.077
CC(C)C(N[O])C1CCC(OC(F)(F)F)(S(N)(=O)=O)S1	CC(C)C(N[O-])C1CCC(OC(F)(F)F)(S(N)(=O)=O)S1	1.135
CC(C)C(NO)C1CCC(OC(F)(F)F)(S([NH])(=O)=O)S1	CC(C)C(NO)C1CCC(OC(F)(F)F)(S([NH-])(=O)=O)S1	3.944
N#Cc1cccc(Br)c1[S]	N#Cc1cccc(Br)c1[S-]	3.198
[CH2]C(=O)C1CCCC(C2CC2)C1	[CH2-]C(=O)C1CCCC(C2CC2)C1	1.927
CC(=O)[C]1CCCC(C2CC2)C1	CC(=O)[C-]1CCCC(C2CC2)C1	1.526